**Computed bond lengths and angles of O=[N+]([O-])C=C=CCc1ccccc1 (gas phase, atoms numbered as in the SMILES, hydrogens last)**

| bond | length (Å) |
| --- | --- |
| O1=N2 | 1.220 |
| N2-O3 | 1.224 |
| N2-C4 | 1.462 |
| C4=C5 | 1.305 |
| C5=C6 | 1.303 |
| C6-C7 | 1.510 |
| C7-C8 | 1.503 |
| C8:C9 | 1.392 |
| C9:C10 | 1.392 |
| C10:C11 | 1.389 |
| C11:C12 | 1.392 |
| C12:C13 | 1.389 |
| C13:C8 | 1.396 |
| C4-H14 | 1.077 |
| C6-H15 | 1.084 |
| C7-H16 | 1.093 |
| C7-H17 | 1.091 |
| C9-H18 | 1.083 |
| C10-H19 | 1.081 |
| C11-H20 | 1.081 |
| C12-H21 | 1.081 |
| C13-H22 | 1.083 |

| angle | value (degrees) |
| --- | --- |
| O1-N2-O3 | 125.4 |
| O1-N2-C4 | 119.0 |
| O3-N2-C4 | 115.6 |
| N2-C4-C5 | 120.0 |
| C4-C5-C6 | 177.5 |
| C5-C6-C7 | 123.4 |
| C6-C7-C8 | 113.2 |
| C7-C8-C9 | 120.8 |
| C7-C8-C13 | 120.1 |
| C9-C8-C13 | 119.0 |
| C8-C9-C10 | 120.6 |
| C9-C10-C11 | 120.0 |
| C10-C11-C12 | 119.7 |
| C11-C12-C13 | 120.1 |